**Calculated conformers (gas phase, atoms numbered as in the SMILES, hydrogens last, ±0.4 kJ/mol)**

**C[C@@]1(CS)N[C@H](C[C@@H](O)F)CS1**

{"conformer": "1", "shape": "C1-C2-C3-S4 176°; C2-C3-S4-H18 61°; N5-C6-C7-C8 68°; C6-C7-C8-O9 -59°; C7-C8-O9-H24 36°; hydrogen bond O9-H···N5 1.94 Å", "energy_above_the_lowest_kj_per_mol": 0.00}
{"conformer": "2", "shape": "C1-C2-C3-S4 -62°; C2-C3-S4-H18 -70°; N5-C6-C7-C8 67°; C6-C7-C8-O9 -60°; C7-C8-O9-H24 38°; hydrogen bond O9-H···N5 1.95 Å", "energy_above_the_lowest_kj_per_mol": 11.72}
{"conformer": "3", "shape": "C1-C2-C3-S4 -61°; C2-C3-S4-H18 -68°; N5-C6-C7-C8 66°; C6-C7-C8-O9 67°; C7-C8-O9-H24 -170°", "energy_above_the_lowest_kj_per_mol": 24.15}

**C[C@@]1(CSCS(N)(=O)=O)CC[C@@H](/N=N/c2nnno2)NC1**

{"conformer": "1", "shape": "C1-C2-C3-S4 61°; C2-C3-S4-C5 164°; C3-S4-C5-S6 -84°; S4-C5-S6-N7 -56°; C5-S6-N7-H29 -73°; C1 on C2 equatorial; C3 on C2 axial; N13 on C12 axial", "energy_above_the_lowest_kj_per_mol": 0.00}
{"conformer": "2", "shape": "C1-C2-C3-S4 -60°; C2-C3-S4-C5 93°; C3-S4-C5-S6 80°; S4-C5-S6-N7 60°; C5-S6-N7-H29 130°; C1 on C2 equatorial; C3 on C2 axial; N13 on C12 axial", "energy_above_the_lowest_kj_per_mol": 2.05}
{"conformer": "3", "shape": "C1-C2-C3-S4 -60°; C2-C3-S4-C5 -95°; C3-S4-C5-S6 -80°; S4-C5-S6-N7 -60°; C5-S6-N7-H29 -129°; C1 on C2 axial; C3 on C2 equatorial; N13 on C12 equatorial", "energy_above_the_lowest_kj_per_mol": 11.77}
{"conformer": "4", "shape": "C1-C2-C3-S4 61°; C2-C3-S4-C5 97°; C3-S4-C5-S6 79°; S4-C5-S6-N7 60°; C5-S6-N7-H29 -102°; C1 on C2 axial; C3 on C2 equatorial; N13 on C12 equatorial", "energy_above_the_lowest_kj_per_mol": 15.48}
{"conformer": "5", "shape": "C1-C2-C3-S4 -177°; C2-C3-S4-C5 -135°; C3-S4-C5-S6 76°; S4-C5-S6-N7 176°; C5-S6-N7-H29 117°; C1 on C2 axial; C3 on C2 equatorial; N13 on C12 equatorial", "energy_above_the_lowest_kj_per_mol": 21.23}

**C[C@@]1(CSCS(N)(=O)=O)CC[C@H](/N=N/c2nnno2)NC1**

{"conformer": "1", "shape": "C1-C2-C3-S4 68°; C2-C3-S4-C5 179°; C3-S4-C5-S6 -79°; S4-C5-S6-N7 -56°; C5-S6-N7-H29 -129°; hydrogen bond N7-H···N16 2.28 Å", "energy_above_the_lowest_kj_per_mol": 0.00}
{"conformer": "2", "shape": "C1-C2-C3-S4 -64°; C2-C3-S4-C5 174°; C3-S4-C5-S6 81°; S4-C5-S6-N7 61°; C5-S6-N7-H29 129°; C1 on C2 axial; C3 on C2 equatorial; N13 on C12 axial", "energy_above_the_lowest_kj_per_mol": 12.64}
{"conformer": "3", "shape": "C1-C2-C3-S4 65°; C2-C3-S4-C5 -170°; C3-S4-C5-S6 99°; S4-C5-S6-N7 -56°; C5-S6-N7-H29 107°; C1 on C2 axial; C3 on C2 equatorial; N13 on C12 axial", "energy_above_the_lowest_kj_per_mol": 21.01}
{"conformer": "4", "shape": "C1-C2-C3-S4 -179°; C2-C3-S4-C5 -174°; C3-S4-C5-S6 83°; S4-C5-S6-N7 -179°; C5-S6-N7-H29 116°; C1 on C2 axial; C3 on C2 equatorial; N13 on C12 axial", "energy_above_the_lowest_kj_per_mol": 22.26}
{"conformer": "5", "shape": "C1-C2-C3-S4 59°; C2-C3-S4-C5 -93°; C3-S4-C5-S6 -78°; S4-C5-S6-N7 -179°; C5-S6-N7-H29 -116°", "energy_above_the_lowest_kj_per_mol": 26.15}

**C[C@@]1(CSc2ccccc2CCN)C[C@@]23NCC[C@@H]2CCN[C@@]13C**

{"conformer": "1", "shape": "C1-C2-C3-S4 69°; C2-C3-S4-C5 173°; C3-S4-C5-C6 111°; C9-C10-C11-C12 106°; C10-C11-C12-N13 170°", "energy_above_the_lowest_kj_per_mol": 0.00}
{"conformer": "2", "shape": "C1-C2-C3-S4 61°; C2-C3-S4-C5 77°; C3-S4-C5-C6 61°; C9-C10-C11-C12 100°; C10-C11-C12-N13 178°", "energy_above_the_lowest_kj_per_mol": 7.49}
{"conformer": "3", "shape": "C1-C2-C3-S4 63°; C2-C3-S4-C5 97°; C3-S4-C5-C6 56°; C9-C10-C11-C12 99°; C10-C11-C12-N13 -63°", "energy_above_the_lowest_kj_per_mol": 7.74}
{"conformer": "4", "shape": "C1-C2-C3-S4 57°; C2-C3-S4-C5 80°; C3-S4-C5-C6 52°; C9-C10-C11-C12 84°; C10-C11-C12-N13 60°", "energy_above_the_lowest_kj_per_mol": 8.99}
{"conformer": "5", "shape": "C1-C2-C3-S4 63°; C2-C3-S4-C5 171°; C3-S4-C5-C6 96°; C9-C10-C11-C12 95°; C10-C11-C12-N13 -64°", "energy_above_the_lowest_kj_per_mol": 10.29}

**C[C@@]1(CSc2ccccc2CCN)C[C@@]23NCC[C@H]2CCN[C@]13C**

{"conformer": "1", "shape": "C1-C2-C3-S4 64°; C2-C3-S4-C5 91°; C3-S4-C5-C6 66°; C9-C10-C11-C12 98°; C10-C11-C12-N13 -62°", "energy_above_the_lowest_kj_per_mol": 0.00}
{"conformer": "2", "shape": "C1-C2-C3-S4 82°; C2-C3-S4-C5 -169°; C3-S4-C5-C6 99°; C9-C10-C11-C12 97°; C10-C11-C12-N13 -63°", "energy_above_the_lowest_kj_per_mol": 0.51}
{"conformer": "3", "shape": "C1-C2-C3-S4 81°; C2-C3-S4-C5 -174°; C3-S4-C5-C6 -93°; C9-C10-C11-C12 -96°; C10-C11-C12-N13 -179°", "energy_above_the_lowest_kj_per_mol": 5.45}
{"conformer": "4", "shape": "C1-C2-C3-S4 90°; C2-C3-S4-C5 -68°; C3-S4-C5-C6 102°; C9-C10-C11-C12 -59°; C10-C11-C12-N13 -61°", "energy_above_the_lowest_kj_per_mol": 9.16}
{"conformer": "5", "shape": "C1-C2-C3-S4 78°; C2-C3-S4-C5 -109°; C3-S4-C5-C6 111°; C9-C10-C11-C12 93°; C10-C11-C12-N13 178°", "energy_above_the_lowest_kj_per_mol": 12.66}

**C[C@@]1(CSc2cccs2)CC[C@@](/C=C/Br)(Oc2nnsn2)S1**

{"conformer": "1", "shape": "C1-C2-C3-S4 63°; C2-C3-S4-C5 -88°; C3-S4-C5-C6 121°; C11-C12-C13-C14 100°; C11-C12-O16-C17 166°", "energy_above_the_lowest_kj_per_mol": 0.00}
{"conformer": "2", "shape": "C1-C2-C3-S4 -54°; C2-C3-S4-C5 -72°; C3-S4-C5-C6 112°; C11-C12-C13-C14 -110°; C11-C12-O16-C17 173°", "energy_above_the_lowest_kj_per_mol": 0.19}
{"conformer": "3", "shape": "C1-C2-C3-S4 62°; C2-C3-S4-C5 -90°; C3-S4-C5-C6 -63°; C11-C12-C13-C14 104°; C11-C12-O16-C17 164°", "energy_above_the_lowest_kj_per_mol": 2.27}
{"conformer": "4", "shape": "C1-C2-C3-S4 63°; C2-C3-S4-C5 86°; C3-S4-C5-C6 62°; C11-C12-C13-C14 -111°; C11-C12-O16-C17 176°", "energy_above_the_lowest_kj_per_mol": 3.47}
{"conformer": "5", "shape": "C1-C2-C3-S4 -69°; C2-C3-S4-C5 -87°; C3-S4-C5-C6 133°; C11-C12-C13-C14 4°; C11-C12-O16-C17 -71°", "energy_above_the_lowest_kj_per_mol": 7.69}